Computed heats of reaction (isolated molecules, 298.15 K, ±0.02 to 0.05 eV)

{"reaction": "CC(C)C1CCC(c2ccc([N+](=O)[O-])cc2)C1 + 3 hydrogen, [H][H] ⇌ CC(C)C1CCC(c2ccc(N)cc2)C1 + 2 water, O", "delta_h_ev": -4.680, "gibbs_energy_of_reaction_ev": -4.549}
{"reaction": "CC(C)C1CCC(c2ccc([N+](=O)[O-])cc2)C1 + chlorine, ClCl ⇌ CC(C)C1CCC(c2ccc([N+](=O)[O-])cc2Cl)C1 + hydrogen chloride, Cl", "delta_h_ev": -1.216, "gibbs_energy_of_reaction_ev": -1.201}
{"reaction": "CC(C)C1CCC(c2ccc([N+](=O)[O-])cc2)C1 + methane, C ⇌ CC1CCC(c2ccc([N+](=O)[O-])cc2)C1 + propane, CCC", "delta_h_ev": 0.187, "gibbs_energy_of_reaction_ev": 0.074}
{"reaction": "CC(C)C1CCC(c2ccc([N+](=O)[O-])cc2)C1 + chlorine, ClCl ⇌ CC(C)C1CCC(Cl)(c2ccc([N+](=O)[O-])cc2)C1 + hydrogen chloride, Cl", "delta_h_ev": -1.347, "gibbs_energy_of_reaction_ev": -1.321}
{"reaction": "COCCPCCl + chlorine, ClCl ⇌ COCCPC(Cl)Cl + hydrogen chloride, Cl", "delta_h_ev": -1.074, "gibbs_energy_of_reaction_ev": -1.052}
{"reaction": "COCCPCCl + methane, C ⇌ CCOC + CPCCl", "delta_h_ev": 0.107, "gibbs_energy_of_reaction_ev": 0.001}
{"reaction": "COCCPCCl + methane, C ⇌ CCPCCl + dimethyl ether, COC", "delta_h_ev": 0.284, "gibbs_energy_of_reaction_ev": 0.202}
{"reaction": "COCCPCCl + chlorine, ClCl ⇌ COC(Cl)CPCCl + hydrogen chloride, Cl", "delta_h_ev": -1.424, "gibbs_energy_of_reaction_ev": -1.388}
{"reaction": "Oc1ccncc1C(F)(F)F + nitric acid, O[N+](=O)[O-] ⇌ O=[N+]([O-])c1cncc(C(F)(F)F)c1O + water, O", "delta_h_ev": -1.277, "gibbs_energy_of_reaction_ev": -1.204}
{"reaction": "Oc1ccncc1C(F)(F)F + nitric acid, O[N+](=O)[O-] ⇌ O=[N+]([O-])c1cc(O)c(C(F)(F)F)cn1 + water, O", "delta_h_ev": -1.149, "gibbs_energy_of_reaction_ev": -1.092}
{"reaction": "Oc1ccncc1C(F)(F)F + chlorine, ClCl ⇌ Oc1c(Cl)cncc1C(F)(F)F + hydrogen chloride, Cl", "delta_h_ev": -1.235, "gibbs_energy_of_reaction_ev": -1.216}
{"reaction": "Oc1ccncc1C(F)(F)F + chlorine, ClCl ⇌ Oc1ccnc(Cl)c1C(F)(F)F + hydrogen chloride, Cl", "delta_h_ev": -1.175, "gibbs_energy_of_reaction_ev": -1.144}
{"reaction": "Clc1ccc(C2C=CC3=CC=CC32)cc1 + chlorine, ClCl ⇌ Clc1ccc(C2(Cl)C=CC3=CC=CC32)cc1 + hydrogen chloride, Cl", "delta_h_ev": -1.271, "gibbs_energy_of_reaction_ev": -1.224}
{"reaction": "Clc1ccc(C2C=CC3=CC=CC32)cc1 + bromine, BrBr ⇌ Clc1ccc(C2C=CC3=CC(Br)C(Br)C32)cc1", "delta_h_ev": -1.294, "gibbs_energy_of_reaction_ev": -0.769}
{"reaction": "Clc1ccc(C2C=CC3=CC=CC32)cc1 + hydrogen bromide, Br ⇌ Clc1ccc(C2C(Br)CC3=CC=CC32)cc1", "delta_h_ev": -0.651, "gibbs_energy_of_reaction_ev": -0.177}
{"reaction": "Clc1ccc(C2C=CC3=CC=CC32)cc1 + chlorine, ClCl ⇌ Clc1ccc(C2C=CC3=CC=CC32)c(Cl)c1 + hydrogen chloride, Cl", "delta_h_ev": -1.259, "gibbs_energy_of_reaction_ev": -1.211}
{"reaction": "COC(=O)CC(=S)OCc1ccncc1 + methane, C ⇌ CCC(=S)OCc1ccncc1 + methyl formate, COC=O", "delta_h_ev": 0.337, "gibbs_energy_of_reaction_ev": 0.213}
{"reaction": "COC(=O)CC(=S)OCc1ccncc1 + chlorine, ClCl ⇌ COC(=O)C(Cl)C(=S)OCc1ccncc1 + hydrogen chloride, Cl", "delta_h_ev": -0.957, "gibbs_energy_of_reaction_ev": -0.940}
{"reaction": "COC(=O)CC(=S)OCc1ccncc1 + chlorine, ClCl ⇌ O=C(CC(=S)OCc1ccncc1)OCCl + hydrogen chloride, Cl", "delta_h_ev": -1.128, "gibbs_energy_of_reaction_ev": -1.100}
{"reaction": "COC(=O)CC(=S)OCc1ccncc1 + chlorine, ClCl ⇌ COC(=O)CC(=S)OCc1ccncc1Cl + hydrogen chloride, Cl", "delta_h_ev": -1.206, "gibbs_energy_of_reaction_ev": -1.180}
{"reaction": "O=C(Nc1ncno1)c1cncnc1 + nitric acid, O[N+](=O)[O-] ⇌ O=C(Nc1ncno1)c1cncnc1[N+](=O)[O-] + water, O", "delta_h_ev": -1.109, "gibbs_energy_of_reaction_ev": -1.015}
{"reaction": "O=C(Nc1ncno1)c1cncnc1 + methane, C ⇌ Cc1cncnc1 + O=CNc1ncno1", "delta_h_ev": 0.100, "gibbs_energy_of_reaction_ev": -0.033}
{"reaction": "O=C(Nc1ncno1)c1cncnc1 + nitric acid, O[N+](=O)[O-] ⇌ O=C(Nc1nc([N+](=O)[O-])no1)c1cncnc1 + water, O", "delta_h_ev": -0.749, "gibbs_energy_of_reaction_ev": -0.686}
{"reaction": "O=C(Nc1ncno1)c1cncnc1 + chlorine, ClCl ⇌ O=C(Nc1ncno1)c1cncnc1Cl + hydrogen chloride, Cl", "delta_h_ev": -1.295, "gibbs_energy_of_reaction_ev": -1.252}
{"reaction": "C=Cc1nc2ccc(C(=O)OC)cc2[nH]1 + chlorine, ClCl ⇌ C=Cc1nc2cc(Cl)c(C(=O)OC)cc2[nH]1 + hydrogen chloride, Cl", "delta_h_ev": -0.995, "gibbs_energy_of_reaction_ev": -0.975}
{"reaction": "C=Cc1nc2ccc(C(=O)OC)cc2[nH]1 + bromine, BrBr ⇌ COC(=O)c1ccc2nc(C(Br)CBr)[nH]c2c1", "delta_h_ev": -1.078, "gibbs_energy_of_reaction_ev": -0.564}
{"reaction": "C=Cc1nc2ccc(C(=O)OC)cc2[nH]1 + water, O ⇌ C=Cc1nc2ccc(C(=O)O)cc2[nH]1 + methanol, CO", "delta_h_ev": 0.211, "gibbs_energy_of_reaction_ev": 0.156}
{"reaction": "C=Cc1nc2ccc(C(=O)OC)cc2[nH]1 + chlorine, ClCl ⇌ C=Cc1nc2ccc(C(=O)OCCl)cc2[nH]1 + hydrogen chloride, Cl", "delta_h_ev": -1.168, "gibbs_energy_of_reaction_ev": -1.151}
{"reaction": "COCCc1cccc(C#N)c1 + chlorine, ClCl ⇌ COCCc1cc(C#N)ccc1Cl + hydrogen chloride, Cl", "delta_h_ev": -1.271, "gibbs_energy_of_reaction_ev": -1.246}
{"reaction": "COCCc1cccc(C#N)c1 + methane, C ⇌ CCc1cccc(C#N)c1 + dimethyl ether, COC", "delta_h_ev": 0.255, "gibbs_energy_of_reaction_ev": 0.171}
{"reaction": "COCCc1cccc(C#N)c1 + water, O ⇌ COCCc1cccc(C(N)=O)c1", "delta_h_ev": -0.759, "gibbs_energy_of_reaction_ev": -0.266}
{"reaction": "COCCc1cccc(C#N)c1 + chlorine, ClCl ⇌ N#Cc1cccc(CCOCCl)c1 + hydrogen chloride, Cl", "delta_h_ev": -1.393, "gibbs_energy_of_reaction_ev": -1.353}
{"reaction": "Oc1cc(-c2ccc(C(F)(F)F)cc2)ccn1 + nitric acid, O[N+](=O)[O-] ⇌ O=[N+]([O-])c1cnc(O)cc1-c1ccc(C(F)(F)F)cc1 + water, O", "delta_h_ev": -1.047, "gibbs_energy_of_reaction_ev": -0.977}
{"reaction": "Oc1cc(-c2ccc(C(F)(F)F)cc2)ccn1 + chlorine, ClCl ⇌ Oc1nccc(-c2ccc(C(F)(F)F)cc2)c1Cl + hydrogen chloride, Cl", "delta_h_ev": -1.088, "gibbs_energy_of_reaction_ev": -1.058}
{"reaction": "Oc1cc(-c2ccc(C(F)(F)F)cc2)ccn1 + nitric acid, O[N+](=O)[O-] ⇌ O=[N+]([O-])c1cc(-c2ccc(C(F)(F)F)cc2)cc(O)n1 + water, O", "delta_h_ev": -1.215, "gibbs_energy_of_reaction_ev": -1.146}
{"reaction": "Oc1cc(-c2ccc(C(F)(F)F)cc2)ccn1 + chlorine, ClCl ⇌ Oc1cc(-c2ccc(C(F)(F)F)cc2)c(Cl)cn1 + hydrogen chloride, Cl", "delta_h_ev": -1.132, "gibbs_energy_of_reaction_ev": -1.103}
{"reaction": "N#CCc1cccc(CCl)c1 + chlorine, ClCl ⇌ N#CCc1cc(CCl)ccc1Cl + hydrogen chloride, Cl", "delta_h_ev": -1.307, "gibbs_energy_of_reaction_ev": -1.278}
{"reaction": "N#CCc1cccc(CCl)c1 + methane, C ⇌ chloromethane, CCl + Cc1cccc(CC#N)c1", "delta_h_ev": 0.120, "gibbs_energy_of_reaction_ev": 0.039}
{"reaction": "N#CCc1cccc(CCl)c1 + chlorine, ClCl ⇌ N#CCc1cccc(C(Cl)Cl)c1 + hydrogen chloride, Cl", "delta_h_ev": -1.149, "gibbs_energy_of_reaction_ev": -1.111}
{"reaction": "N#CCc1cccc(CCl)c1 + water, O ⇌ NC(=O)Cc1cccc(CCl)c1", "delta_h_ev": -0.844, "gibbs_energy_of_reaction_ev": -0.355}
{"reaction": "CC(O)COS(=O)(=O)O + water, O ⇌ CC(O)CO + O=S(=O)(O)O", "delta_h_ev": 0.362, "gibbs_energy_of_reaction_ev": 0.244}
{"reaction": "CC(O)COS(=O)(=O)O + chlorine, ClCl ⇌ CC(O)C(Cl)OS(=O)(=O)O + hydrogen chloride, Cl", "delta_h_ev": -1.124, "gibbs_energy_of_reaction_ev": -1.120}
{"reaction": "CC(O)COS(=O)(=O)O ⇌ CC=COS(=O)(=O)O + water, O", "delta_h_ev": 0.693, "gibbs_energy_of_reaction_ev": 0.118}
{"reaction": "CC(O)COS(=O)(=O)O + chlorine, ClCl ⇌ O=S(=O)(O)OCC(O)CCl + hydrogen chloride, Cl", "delta_h_ev": -1.160, "gibbs_energy_of_reaction_ev": -1.144}
{"reaction": "OCCC1CCCC2NCNCC12 ⇌ O=CCC1CCCC2NCNCC12 + hydrogen, [H][H]", "delta_h_ev": 0.634, "gibbs_energy_of_reaction_ev": 0.270}
{"reaction": "OCCC1CCCC2NCNCC12 + methane, C ⇌ CC1CCCC2NCNCC12 + ethanol, CCO", "delta_h_ev": 0.077, "gibbs_energy_of_reaction_ev": -0.010}
{"reaction": "OCCC1CCCC2NCNCC12 + chlorine, ClCl ⇌ OCCC1CC(Cl)CC2NCNCC12 + hydrogen chloride, Cl", "delta_h_ev": -1.458, "gibbs_energy_of_reaction_ev": -1.405}
{"reaction": "OCCC1CCCC2NCNCC12 + chlorine, ClCl ⇌ OCCC1CCCC2NCNC(Cl)C12 + hydrogen chloride, Cl", "delta_h_ev": -1.367, "gibbs_energy_of_reaction_ev": -1.335}